## Isomers (computed, isolated molecules, 298.15 K)

### C7H9NO2SSi (±0.2 kcal/mol)

isomer: enthalpy above the lowest of these (kcal/mol)
- O=C(Cc1cccs1)O/N=C\[SiH3]: 0.0
- O=C(Cc1cccs1)O/N=C/[SiH3]: 0.7

### C13H23N6OP (±0.3 kcal/mol)

- C[P@@](C/N=N/[C@H]1CCCCC[C@H]2OCC[C@H]12)n1cnnn1: 0.0
- C[P@@](C/N=N/[C@H]1CCCCC[C@H]2OCC[C@@H]12)n1cnnn1: 2.8

### C7H14N2O2S (±0.5 kcal/mol)

- COC(=O)NC(=S)NC(C)(C)C: 0.0
- CC(=O)N[C@@H]1C[C@H](N)[C@@H](O)CS1: 9.7
- CC(=O)ONC(=S)NC(C)(C)C: 41.4
- C=CC[C@@H](N)C(=O)NC[S@](C)=O: 42.9
- C[S@@](=O)[C@H](N)C(=O)NCC1CC1: 46.5